Conformers, computed (isolated molecules, atoms numbered as in the SMILES, hydrogens last, ±0.004 eV)

**COC(Cc1ccc(F)cc1)(OC)[Si](C)(C)C**

| conformer | shape | ΔE (eV) |
| --- | --- | --- |
| 1 | C1-O2-C3-C4 54°; O2-C3-C4-C5 169°; C3-C4-C5-C6 63°; O2-C3-O12-C13 -62°; O2-C3-Si14-C15 -74° | 0.000 |
| 2 | C1-O2-C3-C4 60°; O2-C3-C4-C5 65°; C3-C4-C5-C6 -60°; O2-C3-O12-C13 -58°; O2-C3-Si14-C15 56° | 0.090 |
| 3 | C1-O2-C3-C4 178°; O2-C3-C4-C5 50°; C3-C4-C5-C6 115°; O2-C3-O12-C13 -56°; O2-C3-Si14-C15 161° | 0.121 |

**N=C(CC1CCC1)OCc1ccc(F)cc1**

| conformer | shape | ΔE (eV) |
| --- | --- | --- |
| 1 | N1-C2-C3-C4 115°; C2-C3-C4-C5 -170°; N1-C2-O8-C9 -1°; C2-O8-C9-C10 -177°; O8-C9-C10-C11 73° | 0.000 |
| 2 | N1-C2-C3-C4 103°; C2-C3-C4-C5 -68°; N1-C2-O8-C9 -1°; C2-O8-C9-C10 178°; O8-C9-C10-C11 -90° | 0.004 |
| 3 | N1-C2-C3-C4 98°; C2-C3-C4-C5 69°; N1-C2-O8-C9 -2°; C2-O8-C9-C10 -179°; O8-C9-C10-C11 -99° | 0.008 |
| 4 | N1-C2-C3-C4 91°; C2-C3-C4-C5 54°; N1-C2-O8-C9 -1°; C2-O8-C9-C10 -178°; O8-C9-C10-C11 81° | 0.026 |
| 5 | N1-C2-C3-C4 89°; C2-C3-C4-C5 -55°; N1-C2-O8-C9 -2°; C2-O8-C9-C10 -179°; O8-C9-C10-C11 54° | 0.027 |

**CN(C)c1ccc(CN)s1**

| conformer | shape | ΔE (eV) |
| --- | --- | --- |
| 1 | C1-N2-C4-C5 11°; C6-C7-C8-N9 106°; C7-C8-N9-H21 -53° | 0.000 |
| 2 | C1-N2-C4-C5 -152°; C6-C7-C8-N9 134°; C7-C8-N9-H21 -63° | 0.010 |

**C=C[C@@H](N/C=C/C#N)c1ccncc1**

| conformer | shape | ΔE (eV) |
| --- | --- | --- |
| 1 | C1-C2-C3-N4 117°; C2-C3-N4-C5 -165°; C3-N4-C5-C6 -13°; C2-C3-C9-C10 85° | 0.000 |
| 2 | C1-C2-C3-N4 -5°; C2-C3-N4-C5 -82°; C3-N4-C5-C6 14°; C2-C3-C9-C10 136° | 0.011 |
| 3 | C1-C2-C3-N4 130°; C2-C3-N4-C5 -77°; C3-N4-C5-C6 12°; C2-C3-C9-C10 -69° | 0.045 |
| 4 | C1-C2-C3-N4 122°; C2-C3-N4-C5 -57°; C3-N4-C5-C6 -156°; C2-C3-C9-C10 102° | 0.072 |

**N#C/C(CC(=O)O)=N\O**

| conformer | shape | ΔE (eV) |
| --- | --- | --- |
| 1 | C2-C3-C4-C5 69°; C3-C4-C5-O6 6°; C4-C5-O7-H12 -179°; C3-N8-O9-H13 -180° | 0.000 |
| 2 | C2-C3-C4-C5 63°; C3-C4-C5-O6 -156°; C4-C5-O7-H12 179°; C3-N8-O9-H13 -180° | 0.027 |
| 3 | C2-C3-C4-C5 -179°; C3-C4-C5-O6 179°; C4-C5-O7-H12 1°; C3-N8-O9-H13 179°; hydrogen bond O7-H···N8 1.81 Å | 0.166 |
| 4 | C2-C3-C4-C5 69°; C3-C4-C5-O6 4°; C4-C5-O7-H12 1°; C3-N8-O9-H13 -179° | 0.247 |

**CO[C@@](O)(CC=O)[C@@H]1CO1**

| conformer | shape | ΔE (eV) |
| --- | --- | --- |
| 1 | C1-O2-C3-O4 59°; O2-C3-O4-H14 -93°; O2-C3-C5-C6 54°; C3-C5-C6-O7 99°; O2-C3-C8-C9 165°; hydrogen bond O4-H···O10 2.05 Å | 0.000 |
| 2 | C1-O2-C3-O4 -58°; O2-C3-O4-H14 -74°; O2-C3-C5-C6 179°; C3-C5-C6-O7 -114°; O2-C3-C8-C9 156°; hydrogen bond O4-H···O10 2.13 Å | 0.001 |
| 3 | C1-O2-C3-O4 -56°; O2-C3-O4-H14 -78°; O2-C3-C5-C6 51°; C3-C5-C6-O7 108°; O2-C3-C8-C9 160°; hydrogen bond O4-H···O10 2.08 Å | 0.023 |
| 4 | C1-O2-C3-O4 -62°; O2-C3-O4-H14 -73°; O2-C3-C5-C6 -81°; C3-C5-C6-O7 134°; O2-C3-C8-C9 156°; hydrogen bond O4-H···O10 2.12 Å | 0.055 |
| 5 | C1-O2-C3-O4 59°; O2-C3-O4-H14 162°; O2-C3-C5-C6 -175°; C3-C5-C6-O7 34°; O2-C3-C8-C9 -60°; hydrogen bond O4-H···O7 1.91 Å | 0.091 |